# Computed electron affinities of radicals (gas phase, 298.15 K, from a machine-learned potential, ±0.03 eV)

radical	anion	electron affinity (eV)
[CH2]S(=O)(=O)CC(=O)Nc1cccc(C2CC2)c1	[CH2-]S(=O)(=O)CC(=O)Nc1cccc(C2CC2)c1	2.833
CS(=O)(=O)CC(=O)[N]c1cccc(C2CC2)c1	CS(=O)(=O)CC(=O)[N-]c1cccc(C2CC2)c1	3.152
CS(=O)(=O)[CH]C(=O)Nc1cccc(C2CC2)c1	CS(=O)(=O)[CH-]C(=O)Nc1cccc(C2CC2)c1	3.302